# Vibrations (calculated, isolated molecules, harmonic)

## CS[C@H]1[C@H](C)C[C@H]1N(C)C, C8H17NS

Vibrational wavenumbers, cm⁻¹: 83, 99, 102, 138, 166, 173, 217, 239, 254, 262, 264, 314, 345, 372, 416, 482, 535, 664, 739, 764, 818, 895, 922, 927, 967, 975, 993, 1007, 1059, 1071, 1092, 1103, 1126, 1129, 1177, 1192, 1228, 1234, 1257, 1273, 1283, 1307, 1325, 1355, 1360, 1385, 1414, 1440, 1469, 1477, 1484, 1491, 1494, 1499, 1503, 1504, 1508, 1517, 2917, 2932, 2938, 3027, 3035, 3050, 3065, 3074, 3080, 3081, 3103, 3106, 3116, 3128, 3130, 3130, 3141
Zero-point energy: 633.7 kJ/mol
Entropy at 298.15 K (vibrations below 60 cm^-1 counted as 60): 448.3 J/(mol K)
Rotational constants (GHz): 1.401, 0.927, 0.652

## CS[C@H]1[C@@H](C)C[C@@H]1N(C)C, C8H17NS

Vibrational wavenumbers, cm⁻¹: 59, 73, 97, 142, 160, 168, 216, 242, 250, 260, 280, 301, 335, 390, 439, 474, 502, 643, 739, 763, 820, 900, 914, 933, 967, 974, 983, 1018, 1060, 1073, 1082, 1100, 1125, 1139, 1172, 1191, 1230, 1240, 1251, 1271, 1280, 1309, 1321, 1355, 1368, 1391, 1419, 1442, 1471, 1476, 1486, 1490, 1492, 1496, 1500, 1502, 1506, 1519, 2923, 2937, 2943, 3034, 3038, 3056, 3061, 3075, 3078, 3082, 3109, 3114, 3122, 3125, 3126, 3134, 3144
Zero-point energy: 633.4 kJ/mol
Entropy at 298.15 K (vibrations below 60 cm^-1 counted as 60): 454.6 J/(mol K)
Rotational constants (GHz): 1.615, 0.826, 0.605

## CS[C@H]1[C@H](/C=N/O)[C@]1(C)C(=O)Nc1cccnc1, C12H15N3O2S

Vibrational wavenumbers, cm⁻¹: 16, 28, 52, 64, 74, 94, 104, 123, 156, 166, 204, 230, 234, 248, 268, 283, 300, 317, 353, 395, 412, 417, 446, 483, 520, 551, 560, 598, 632, 649, 721, 732, 746, 809, 821, 833, 875, 888, 920, 948, 964, 970, 976, 981, 987, 1007, 1037, 1038, 1058, 1064, 1102, 1113, 1137, 1164, 1196, 1215, 1238, 1256, 1277, 1283, 1318, 1338, 1357, 1366, 1391, 1418, 1445, 1475, 1475, 1488, 1511, 1513, 1519, 1571, 1633, 1640, 1692, 1729, 3026, 3045, 3093, 3129, 3132, 3134, 3148, 3158, 3161, 3167, 3184, 3207, 3258, 3637, 3844
Zero-point energy: 685.1 kJ/mol
Entropy at 298.15 K (vibrations below 60 cm^-1 counted as 60): 581.4 J/(mol K)
Rotational constants (GHz): 0.520, 0.204, 0.164

## CS[C@H]1[C@H](/C=N\O)[C@]1(C)C(=O)Nc1cccnc1, C12H15N3O2S

Vibrational wavenumbers, cm⁻¹: 23, 36, 50, 62, 69, 89, 119, 125, 145, 155, 185, 197, 219, 231, 244, 277, 290, 341, 364, 374, 414, 462, 516, 519, 537, 612, 619, 650, 678, 721, 726, 733, 775, 783, 821, 832, 872, 898, 910, 920, 923, 962, 966, 970, 979, 1005, 1022, 1038, 1047, 1063, 1088, 1116, 1136, 1154, 1182, 1215, 1238, 1258, 1293, 1316, 1325, 1347, 1357, 1362, 1371, 1414, 1436, 1445, 1474, 1486, 1497, 1507, 1518, 1581, 1635, 1642, 1695, 1744, 3038, 3049, 3112, 3130, 3135, 3141, 3142, 3150, 3151, 3182, 3182, 3205, 3252, 3541, 3828
Zero-point energy: 685.7 kJ/mol
Entropy at 298.15 K (vibrations below 60 cm^-1 counted as 60): 580.7 J/(mol K)
Rotational constants (GHz): 0.743, 0.215, 0.183

## CS[C@H]1[C@H](C=O)OCS[C@H]1CN, C7H13NO2S2

Vibrational wavenumbers, cm⁻¹: 42, 68, 80, 114, 124, 156, 168, 202, 206, 221, 243, 267, 294, 337, 403, 449, 486, 527, 584, 681, 709, 734, 753, 806, 850, 868, 912, 953, 959, 984, 1001, 1030, 1041, 1072, 1098, 1116, 1155, 1180, 1212, 1267, 1278, 1299, 1320, 1332, 1340, 1355, 1363, 1372, 1401, 1430, 1475, 1483, 1499, 1518, 1660, 1778, 2930, 2999, 3001, 3016, 3045, 3048, 3089, 3089, 3134, 3143, 3150, 3499, 3587
Zero-point energy: 532.3 kJ/mol
Entropy at 298.15 K (vibrations below 60 cm^-1 counted as 60): 484.8 J/(mol K)
Rotational constants (GHz): 0.811, 0.619, 0.582

## CS[C@H]1[C@@H](C=O)OCS[C@@H]1CN, C7H13NO2S2

Vibrational wavenumbers, cm⁻¹: 74, 80, 101, 109, 124, 153, 156, 192, 213, 224, 244, 296, 304, 324, 360, 447, 514, 534, 574, 639, 708, 733, 740, 773, 856, 881, 905, 966, 980, 984, 1003, 1045, 1048, 1072, 1117, 1121, 1141, 1168, 1235, 1244, 1278, 1307, 1313, 1333, 1348, 1357, 1360, 1388, 1402, 1404, 1477, 1482, 1495, 1499, 1669, 1780, 2970, 2984, 3020, 3036, 3043, 3055, 3060, 3086, 3134, 3139, 3147, 3492, 3578
Zero-point energy: 532.5 kJ/mol
Entropy at 298.15 K (vibrations below 60 cm^-1 counted as 60): 481.6 J/(mol K)
Rotational constants (GHz): 0.983, 0.541, 0.495